# Bond dissociation enthalpies (calculated, gas phase, 298.15 K, some bonds left out, ±0.6 kcal/mol)

## Brc1ccnc(Br)n1

bond: radicals formed; bond dissociation enthalpy (kcal/mol)
C-H: Brc1[c]cnc(Br)n1 + [H]; 116.4
C-H: Brc1c[c]nc(Br)n1 + [H]; 108.1
C-Br: Brc1ccn[c]n1 + [Br]; 77.6
C-Br: [Br] + Brc1n[c]ccn1; 76.8

## NS(=O)(=O)c1sc(O)nc1CCO

C-C: NS(=O)(=O)c1[c]nc(O)s1 + [CH2]CO; 114.5
C-O: NS(=O)(=O)c1s[c]nc1CCO + [OH]; 113.8
N-H: [NH]S(=O)(=O)c1sc(O)nc1CCO + [H]; 108.7
O-H: NS(=O)(=O)c1sc(O)nc1CC[O] + [H]; 106.9
C-O: [CH2]Cc1nc(O)sc1S(N)(=O)=O + [OH]; 99.4
C-H: NS(=O)(=O)c1sc(O)nc1C[CH]O + [H]; 95.5
C-H: NS(=O)(=O)c1sc(O)nc1[CH]CO + [H]; 94.2
C-S: N[S](=O)=O + OCCc1[c]sc(O)n1; 92.2
O-H: NS(=O)(=O)c1sc([O])nc1CCO + [H]; 81.4
N-S: [NH2] + O=[S](=O)c1sc(O)nc1CCO; 80.7
C-C: [CH2]c1nc(O)sc1S(N)(=O)=O + [CH2]O; 79.1

## Nc1cccnc1-c1ccccc1

C-H: Nc1c[c]cnc1-c1ccccc1 + [H]; 113.0
C-H: Nc1cccnc1-c1cc[c]cc1 + [H]; 112.8
C-H: Nc1[c]ccnc1-c1ccccc1 + [H]; 112.5
C-C: Nc1[c]nccc1 + [c]1ccccc1; 112.5
C-H: Nc1cccnc1-c1c[c]ccc1 + [H]; 112.4
C-H: Nc1cccnc1-c1[c]cccc1 + [H]; 110.6
C-H: Nc1cc[c]nc1-c1ccccc1 + [H]; 107.9
C-N: [NH2] + [c]1cccnc1-c1ccccc1; 102.1
N-H: [NH]c1cccnc1-c1ccccc1 + [H]; 91.2

## CSc1cc(C(C)=O)[nH]n1

C-H: CSc1[c]c(C(C)=O)[nH]n1 + [H]; 121.1
C-C: CSc1c[c][nH]n1 + C[C]=O; 106.7
N-H: CSC1=N[N]C(C(C)=O)=C1 + [H]; 98.1
C-H: [CH2]C(=O)c1cc(SC)n[nH]1 + [H]; 96.2
C-H: [CH2]Sc1cc(C(C)=O)[nH]n1 + [H]; 95.1
C-S: C[S] + CC(=O)c1c[c]n[nH]1; 91.8
C-C: CSc1cc([C]=O)[nH]n1 + [CH3]; 88.3
C-S: [CH3] + CC(=O)c1cc([S])n[nH]1; 68.7

## O=S(=O)(NC1NCCc2nnsc21)c1nnno1

N-H: O=S(=O)([N]C1NCCc2nnsc21)c1nnno1 + [H]; 105.6
N-H: O=S(=O)(NC1[N]CCc2nnsc21)c1nnno1 + [H]; 99.5
C-H: O=S(=O)(NC1N[CH]Cc2nnsc21)c1nnno1 + [H]; 94.0
C-H: O=S(=O)(NC1NC[CH]c2nnsc21)c1nnno1 + [H]; 90.7
N-S: O=[S](=O)c1nnno1 + [NH]C1NCCc2nnsc21; 83.0
C-H: O=S(=O)(N[C]1NCCc2nnsc21)c1nnno1 + [H]; 79.2
C-N: [NH]S(=O)(=O)c1nnno1 + [CH]1NCCc2nnsc21; 75.6

## FC(F)(F)c1cccc(-c2ccccc2)n1

C-F: [F] + F[C](F)c1cccc(-c2ccccc2)n1; 119.3
C-C: FC(F)(F)c1ccc[c]n1 + [c]1ccccc1; 115.4
C-H: FC(F)(F)c1[c]ccc(-c2ccccc2)n1 + [H]; 114.9
C-H: FC(F)(F)c1cccc(-c2cc[c]cc2)n1 + [H]; 113.0
C-H: FC(F)(F)c1cccc(-c2c[c]ccc2)n1 + [H]; 112.8
C-H: FC(F)(F)c1c[c]cc(-c2ccccc2)n1 + [H]; 112.7
C-H: FC(F)(F)c1cc[c]c(-c2ccccc2)n1 + [H]; 112.2
C-H: FC(F)(F)c1cccc(-c2[c]cccc2)n1 + [H]; 111.4
C-C: F[C](F)F + [c]1cccc(-c2ccccc2)n1; 104.2

## SC1C=CCC1

C-H: SC1[C]=CCC1 + [H]; 115.1
C-H: SC1C=[C]CC1 + [H]; 113.9
C-H: SC1[CH]CC=C1 + [H]; 96.1
S-H: [S]C1C=CCC1 + [H]; 87.1
C-H: SC1C=C[CH]C1 + [H]; 84.5
C-H: S[C]1C=CCC1 + [H]; 81.4
C-S: [SH] + [CH]1C=CCC1; 59.9

## O=C(O)CC1C(=O)OCC1c1ccccc1

C-H: O=C(O)CC1C(=O)OCC1c1[c]cccc1 + [H]; 113.2
C-H: O=C(O)CC1C(=O)OCC1c1cc[c]cc1 + [H]; 113.1
C-H: O=C(O)CC1C(=O)OCC1c1c[c]ccc1 + [H]; 112.7
O-H: [O]C(=O)CC1C(=O)OCC1c1ccccc1 + [H]; 110.5
C-O: O=[C]CC1C(=O)OCC1c1ccccc1 + [OH]; 110.3
C-C: O=C(O)CC1[CH]COC1=O + [c]1ccccc1; 103.2
C-H: O=C(O)CC1C(=O)O[CH]C1c1ccccc1 + [H]; 97.5
C-H: O=C(O)[CH]C1C(=O)OCC1c1ccccc1 + [H]; 96.1
C-C: O=[C]O + [CH2]C1C(=O)OCC1c1ccccc1; 94.7
C-H: O=C(O)C[C]1C(=O)OCC1c1ccccc1 + [H]; 92.8
C-H: O=C(O)CC1[C](c2ccccc2)COC1=O + [H]; 87.4
C-C: [CH2]C(=O)O + O=C1[CH]C(c2ccccc2)CO1; 83.6